Isomers (computed, gas phase, 298.15 K)

C6H9NO2S (±0.8 kJ/mol)

isomer: ΔH relative to the lowest isomer listed (kJ/mol)
- C#CC/N=C\CS(C)(=O)=O: 15
- C#CC/N=C/CS(C)(=O)=O: 0

C11H14N2O3 (±3 kJ/mol)

- O=[N+]([O-])N[C@H]1C[C@H](Cc2ccccc2)CO1: 428
- CC(C)[C@H](NC(=O)c1ccccc1)[N+](=O)[O-]: 289
- COc1ccc(NC(=O)NCC(C)=O)cc1: 88
- CO[C@H](NC(C)=O)NC(=O)c1ccccc1: 44
- CC(=O)N[C@H](N)C(=O)OCc1ccccc1: 44
- CC(=O)N[C@H](CO)NC(=O)c1ccccc1: 0

C16H21ClFN3O3 (±1.4 kJ/mol)

- Cc1c(O)c(/C(CN)=C(\NN)C2(Cl)CCCC2)cc(C(=O)O)c1F: 9
- Cc1c(O)c(/C(CN)=C(/NN)C2(Cl)CCCC2)cc(C(=O)O)c1F: 0